Vibrations, computed (gas phase, harmonic)

**F/C=C\CF, C3H4F2**

Harmonic vibrations (cm^-1): 66, 230, 296, 530, 676, 782, 938, 981, 1022, 1057, 1159, 1257, 1288, 1385, 1444, 1522, 1732, 3070, 3137, 3206, 3235
Zero-point energy: 1.799 eV
Entropy at 298.15 K (vibrations below 60 cm^-1 counted as 60): 309.4 J/(mol K)
Rotational constants (GHz): 13.569, 2.680, 2.432

**N[C@@](CC(F)F)(NCO)c1noc(Sc2nnno2)n1, C7H9F2N7O3S**

Harmonic vibrations (cm^-1): 12, 24, 50, 57, 60, 63, 75, 84, 122, 167, 177, 218, 229, 238, 269, 277, 308, 318, 354, 378, 406, 418, 459, 504, 510, 527, 547, 565, 583, 597, 665, 702, 717, 719, 742, 786, 872, 913, 922, 954, 975, 1007, 1010, 1018, 1034, 1044, 1060, 1082, 1100, 1126, 1142, 1149, 1207, 1224, 1261, 1295, 1315, 1335, 1351, 1367, 1388, 1406, 1439, 1449, 1454, 1475, 1486, 1504, 1514, 1532, 1579, 1666, 3030, 3065, 3080, 3122, 3148, 3494, 3580, 3582, 3817
Zero-point energy: 5.424 eV
Entropy at 298.15 K (vibrations below 60 cm^-1 counted as 60): 601.1 J/(mol K)
Rotational constants (GHz): 0.588, 0.155, 0.142

**CC[C@@](C)(COC(F)(F)F)[C@@]1(C(=O)OC)C[C@H]1S(N)(=O)=O, C11H18F3NO5S**

Harmonic vibrations (cm^-1): 8, 27, 35, 40, 58, 73, 77, 109, 115, 137, 161, 163, 169, 179, 207, 213, 224, 227, 257, 264, 291, 315, 343, 358, 364, 386, 398, 426, 442, 442, 460, 493, 509, 558, 590, 607, 612, 626, 648, 700, 708, 751, 791, 802, 846, 883, 899, 902, 939, 944, 964, 982, 1010, 1030, 1049, 1065, 1078, 1090, 1093, 1100, 1131, 1161, 1183, 1185, 1192, 1200, 1214, 1224, 1233, 1274, 1290, 1300, 1313, 1334, 1359, 1374, 1384, 1412, 1422, 1426, 1452, 1479, 1482, 1496, 1505, 1507, 1509, 1517, 1521, 1525, 1533, 1592, 1781, 3047, 3050, 3065, 3067, 3093, 3094, 3119, 3128, 3137, 3151, 3159, 3160, 3167, 3171, 3185, 3258, 3540, 3654
Zero-point energy: 8.306 eV
Entropy at 298.15 K (vibrations below 60 cm^-1 counted as 60): 659.6 J/(mol K)
Rotational constants (GHz): 0.330, 0.224, 0.179

**CC[C@@](C)(COC(F)(F)F)[C@]1(C(=O)OC)C[C@@H]1S(N)(=O)=O, C11H18F3NO5S**

Harmonic vibrations (cm^-1): 13, 22, 31, 50, 68, 91, 99, 106, 117, 130, 144, 163, 180, 192, 195, 223, 231, 244, 254, 266, 301, 315, 330, 351, 364, 380, 394, 415, 439, 447, 470, 476, 539, 559, 563, 610, 625, 628, 646, 703, 727, 751, 780, 797, 856, 879, 894, 910, 943, 955, 964, 988, 1011, 1031, 1044, 1062, 1080, 1093, 1096, 1103, 1114, 1157, 1184, 1185, 1191, 1193, 1218, 1226, 1233, 1273, 1290, 1296, 1309, 1316, 1370, 1377, 1386, 1406, 1421, 1433, 1446, 1478, 1490, 1495, 1497, 1507, 1508, 1512, 1517, 1521, 1535, 1591, 1778, 3019, 3050, 3053, 3057, 3067, 3068, 3125, 3134, 3143, 3148, 3152, 3164, 3173, 3183, 3193, 3246, 3542, 3658
Zero-point energy: 8.305 eV
Entropy at 298.15 K (vibrations below 60 cm^-1 counted as 60): 654.5 J/(mol K)
Rotational constants (GHz): 0.388, 0.203, 0.172

**CN(C)CC(=O)CF, C5H10FNO**

Harmonic vibrations (cm^-1): 45, 62, 94, 154, 232, 254, 282, 356, 397, 416, 491, 524, 583, 797, 864, 992, 1026, 1068, 1072, 1093, 1125, 1160, 1202, 1257, 1281, 1307, 1311, 1388, 1394, 1447, 1470, 1481, 1489, 1494, 1507, 1508, 1519, 1782, 2952, 2955, 2987, 3071, 3083, 3084, 3103, 3130, 3132, 3137
Zero-point energy: 4.126 eV
Entropy at 298.15 K (vibrations below 60 cm^-1 counted as 60): 397.3 J/(mol K)
Rotational constants (GHz): 2.689, 1.537, 1.141

**OC[C@@H]1CCCC[C@@H]1O, C7H14O2**

Harmonic vibrations (cm^-1): 110, 151, 179, 259, 275, 306, 322, 334, 390, 465, 487, 589, 642, 704, 775, 840, 860, 875, 918, 959, 968, 1004, 1010, 1051, 1085, 1099, 1119, 1157, 1163, 1183, 1256, 1271, 1283, 1310, 1334, 1345, 1368, 1372, 1389, 1395, 1401, 1407, 1427, 1462, 1481, 1489, 1495, 1506, 1510, 2975, 3001, 3015, 3020, 3025, 3032, 3046, 3065, 3076, 3088, 3096, 3097, 3753, 3843
Zero-point energy: 5.698 eV
Entropy at 298.15 K (vibrations below 60 cm^-1 counted as 60): 378.4 J/(mol K)
Rotational constants (GHz): 2.607, 1.313, 1.076